Bond strengths (computed, isolated molecules, 298.15 K, machine-learned potential, ±1.9 kJ/mol)

NC(CC=O)CCO:

| bond | radicals formed | bond dissociation enthalpy (kJ/mol) |
| --- | --- | --- |
| C-C | N[CH]CCO + [CH2]C=O | 319 |
| C-C | [CH2]C(N)CCO + [CH]=O | 345 |
| C-C | N[CH]CC=O + [CH2]CO | 346 |
| C-N | [NH2] + O=CC[CH]CCO | 355 |
| C-C | [CH2]C(N)CC=O + [CH2]O | 364 |
| C-H | NC(C[C]=O)CCO + [H] | 365 |
| C-H | N[C](CC=O)CCO + [H] | 378 |
| C-H | NC([CH]C=O)CCO + [H] | 387 |
| C-O | [CH2]CC(N)CC=O + [OH] | 393 |
| C-H | NC(C[CH]O)CC=O + [H] | 397 |
| C-H | NC([CH]CO)CC=O + [H] | 413 |
| N-H | [NH]C(CC=O)CCO + [H] | 415 |
| O-H | NC(CC=O)CC[O] + [H] | 444 |

BCF:

| bond | radicals formed | bond dissociation enthalpy (kJ/mol) |
| --- | --- | --- |
| C-H | B[CH]F + [H] | 354 |
| C-F | B[CH2] + [F] | 423 |
| C-B | [BH2] + [CH2]F | 429 |
| B-H | [BH]CF + [H] | 440 |

COC=CC=NCCl:

| bond | radicals formed | bond dissociation enthalpy (kJ/mol) |
| --- | --- | --- |
| C-O | [CH3] + [O]C=CC=NCCl | 258 |
| C-Cl | [CH2]N=CC=COC + [Cl] | 284 |
| C-N | COC=CC=[N] + [CH2]Cl | 314 |
| C-H | COC=CC=N[CH]Cl + [H] | 339 |
| C-H | COC=C[C]=NCCl + [H] | 412 |
| C-H | [CH2]OC=CC=NCCl + [H] | 417 |
| C-O | C[O] + [CH]=CC=NCCl | 438 |
| C-C | [CH]=COC + [CH]=NCCl | 458 |
| C-H | COC=[C]C=NCCl + [H] | 460 |
| C-H | CO[C]=CC=NCCl + [H] | 464 |